# Geometry (computed, isolated molecules, Å, at the energy minimum)

## CP(C)[C@H](Nc1ccncn1)O[C@@H]1COc2nonc2C1, C12H16N5O3P

37
CP(C)[C@H](Nc1ccncn1)O[C@@H]1COc2nonc2C1
P 2.710 -0.614 0.418
H 2.655 1.234 2.035
C 2.799 -1.673 1.915
H 3.094 1.776 0.398
O -1.060 0.945 -2.668
C -0.635 1.404 -0.277
H 2.311 -1.215 2.776
H 0.392 3.260 0.140
N 0.451 4.085 -2.526
H -3.195 -4.508 0.081
C -2.735 -1.856 1.851
H -1.026 -3.745 -0.877
C -1.592 0.857 -1.336
N -0.099 2.518 -4.088
O 0.645 0.794 -0.387
H -1.068 1.202 0.705
H 2.335 -2.637 1.712
N -1.583 -1.339 1.411
C -0.424 2.902 -0.483
O 0.482 3.749 -3.858
H -2.536 1.407 -1.291
C -1.517 -3.194 -0.088
H 0.503 -0.142 1.444
H 3.847 -1.851 2.156
C 3.226 0.989 1.137
N -3.348 -2.952 1.432
C -0.472 2.119 -2.909
H -1.792 -0.197 -1.182
H 4.283 0.935 1.397
N 0.223 -1.534 -0.030
H -3.222 -1.302 2.642
C -2.713 -3.611 0.446
H 0.622 -1.986 -0.835
C -0.135 3.092 -1.930
C -0.962 -2.016 0.442
H -1.332 3.441 -0.206
C 0.869 -0.337 0.434

Rotational constants (GHz): 0.392, 0.201, 0.152

## CP(C)[C@H](Nc1nnc[nH]1)[C@H]1CC[C@@H]2CCC[C@H]2C1, C14H25N4P

44
CP(C)[C@H](Nc1nnc[nH]1)[C@H]1CC[C@@H]2CCC[C@H]2C1
C 2.160 -2.111 -2.865
P -0.483 1.871 2.161
H -0.370 -0.860 0.666
H 0.190 3.661 0.623
H 1.808 -1.609 -0.316
H 1.132 -0.230 -2.916
C 1.075 0.393 -0.268
H -2.255 -2.647 3.957
H 3.338 0.547 -1.806
H 1.115 1.299 -0.886
C -1.221 1.104 0.612
H 2.039 -2.257 -3.937
H 1.556 0.626 0.685
H 4.218 -2.292 -2.141
N -3.614 -1.465 1.298
C -2.589 -2.089 3.101
C -1.863 2.995 2.603
H 1.599 2.721 1.156
N -3.517 -2.456 2.267
H 3.972 -0.524 -0.564
C 3.266 -0.461 -1.392
C 1.825 -0.724 -0.968
N -2.067 -0.875 2.743
C -0.265 -1.587 -2.038
H -2.061 -0.842 -1.113
C -2.748 -0.537 1.612
H 0.843 3.871 2.255
C 0.649 3.143 1.468
H 4.012 -1.055 -3.360
H -2.706 2.427 2.987
N -2.586 0.662 0.943
H -2.196 3.579 1.743
H 2.024 -3.084 -2.386
H -0.251 -2.487 -1.415
H -1.341 1.918 -0.110
H -1.512 3.674 3.380
H -3.202 0.665 0.144
C -1.052 -0.485 -1.328
H -0.761 -1.854 -2.973
H -1.330 -0.345 3.182
C 1.157 -1.125 -2.277
H -1.146 0.375 -2.002
C 3.541 -1.516 -2.494
C -0.383 -0.012 -0.031

Rotational constants (GHz): 0.476, 0.230, 0.177

## CP(C)[C@H](Nc1nnns1)c1ccc2nnccc2c1, C12H13N6PS

33
CP(C)[C@H](Nc1nnns1)c1ccc2nnccc2c1
H 1.799 -1.654 -0.553
C -1.291 -1.924 2.399
H 3.503 -1.556 -1.045
H 0.462 1.918 -1.576
C -2.200 -0.946 -1.044
C -1.198 -1.268 1.161
C -1.219 -0.042 -1.345
N 0.109 4.604 2.278
N 1.376 2.010 0.320
H 2.384 -0.839 -3.635
H 0.807 -0.972 -2.838
C -2.330 -2.797 2.578
N 1.087 3.860 1.726
C -0.191 0.269 -0.412
H -2.992 -1.187 -1.739
N -3.270 -3.063 1.629
S -1.124 2.948 0.946
C 0.879 1.246 -0.814
H 2.965 -0.709 0.401
C 1.612 -0.286 -3.101
C 2.673 -1.004 -0.606
H 0.572 -0.087 1.550
N -3.211 -2.466 0.476
H 1.232 0.485 -3.770
H 2.340 2.308 0.268
C -0.189 -0.337 0.821
H -0.569 -1.743 3.184
N -1.090 4.294 1.986
P 2.391 0.484 -1.634
H -2.470 -3.338 3.502
C 0.584 2.907 0.967
H -1.227 0.464 -2.302
C -2.205 -1.580 0.222

Rotational constants (GHz): 0.351, 0.237, 0.168